## Calculated conformers (isolated molecules, atoms numbered as in the SMILES, hydrogens last, ±0.004 eV)

### CC(=O)[P@@H]Cc1ccc(Cl)cc1

conformer	shape	relative energy (eV)
1	C1-C2-P4-C5 -142°; C2-P4-C5-C6 62°; P4-C5-C6-C7 82°	0.000
2	C1-C2-P4-C5 63°; C2-P4-C5-C6 43°; P4-C5-C6-C7 -109°	0.149
3	C1-C2-P4-C5 106°; C2-P4-C5-C6 -65°; P4-C5-C6-C7 105°	0.167
4	C1-C2-P4-C5 118°; C2-P4-C5-C6 -69°; P4-C5-C6-C7 -77°	0.173

### CC(=O)N[C@@]1(C)CCCC[C@@H]2CNCC[C@@H]21

conformer	shape	relative energy (eV)
1	C1-C2-N4-C5 177°; C2-N4-C5-C6 61°; C10 on C11 axial; C5 on C16 equatorial	0.000
2	C1-C2-N4-C5 179°; C2-N4-C5-C6 61°; C10 on C11 axial; C5 on C16 equatorial	0.040
3	C1-C2-N4-C5 -179°; C2-N4-C5-C6 60°; C10 on C11 axial; C5 on C16 equatorial	0.040
4	C1-C2-N4-C5 178°; C2-N4-C5-C6 -62°; C10 on C11 axial; C5 on C16 equatorial	0.063
5	C1-C2-N4-C5 -177°; C2-N4-C5-C6 -57°; C10 on C11 equatorial; C5 on C16 axial	0.195

### CC(=O)N[C@@]1(C)CCCC[C@H]2CNCC[C@@H]21

conformer	shape	relative energy (eV)
1	C1-C2-N4-C5 -179°; C2-N4-C5-C6 -177°; C10 on C11 equatorial; C5 on C16 equatorial	0.000
2	C1-C2-N4-C5 173°; C2-N4-C5-C6 -179°; C10 on C11 equatorial; C5 on C16 equatorial	0.043
3	C1-C2-N4-C5 -174°; C2-N4-C5-C6 -58°; C10 on C11 equatorial; C5 on C16 equatorial	0.049
4	C1-C2-N4-C5 -179°; C2-N4-C5-C6 33°; C10 on C11 equatorial; C5 on C16 equatorial	0.109
5	C1-C2-N4-C5 -177°; C2-N4-C5-C6 -56°	0.146

### C[S@@](=O)C[C@@H](Br)CC(=O)O

conformer	shape	relative energy (eV)
1	C1-S2-C4-C5 -178°; S2-C4-C5-Br6 -64°; C4-C5-C7-C8 59°; C5-C7-C8-O9 87°; C7-C8-O10-H19 3°; hydrogen bond O10-H···O3 1.72 Å	0.000
2	C1-S2-C4-C5 178°; S2-C4-C5-Br6 -69°; C4-C5-C7-C8 62°; C5-C7-C8-O9 10°; C7-C8-O10-H19 180°	0.073
3	C1-S2-C4-C5 -170°; S2-C4-C5-Br6 177°; C4-C5-C7-C8 -60°; C5-C7-C8-O9 39°; C7-C8-O10-H19 -178°	0.083
4	C1-S2-C4-C5 -57°; S2-C4-C5-Br6 171°; C4-C5-C7-C8 167°; C5-C7-C8-O9 -28°; C7-C8-O10-H19 177°	0.093
5	C1-S2-C4-C5 177°; S2-C4-C5-Br6 -69°; C4-C5-C7-C8 163°; C5-C7-C8-O9 -28°; C7-C8-O10-H19 177°	0.124

19
C[S@@](=O)C[C@@H](Br)CC(=O)O conformer 1, 0.000 eV
C 1.412 0.107 -2.476
S 0.313 -0.831 -1.417
O 1.188 -1.468 -0.382
C -0.452 0.610 -0.631
C -1.474 0.254 0.436
Br -2.975 -0.687 -0.392
C -0.954 -0.570 1.610
C 0.164 0.187 2.316
O -0.061 0.988 3.184
O 1.406 -0.054 1.891
H 2.041 -0.619 -2.984
H 0.823 0.664 -3.202
H 2.020 0.771 -1.865
H -0.925 1.184 -1.428
H 0.359 1.196 -0.191
H -1.909 1.178 0.810
H -0.617 -1.546 1.270
H -1.761 -0.695 2.326
H 1.401 -0.669 1.124

19
C[S@@](=O)C[C@@H](Br)CC(=O)O conformer 2, 0.073 eV
C 0.585 -2.528 1.505
S 0.015 -0.827 1.538
O 1.229 0.028 1.473
C -0.667 -0.852 -0.138
C -1.328 0.455 -0.541
Br -2.975 0.701 0.488
C -0.484 1.709 -0.384
C 0.750 1.661 -1.245
O 0.976 0.843 -2.100
O 1.575 2.682 -0.971
H -0.271 -3.200 1.462
H 1.243 -2.667 0.649
H 1.134 -2.684 2.430
H -1.387 -1.668 -0.195
H 0.175 -1.045 -0.804
H -1.665 0.361 -1.569
H -0.176 1.866 0.647
H -1.065 2.580 -0.688
H 2.337 2.584 -1.556

19
C[S@@](=O)C[C@@H](Br)CC(=O)O conformer 3, 0.083 eV
C -0.220 2.469 1.816
S 0.171 1.729 0.230
O 1.516 2.215 -0.170
C 0.417 0.054 0.876
C 1.016 -0.812 -0.215
Br 1.347 -2.590 0.533
C 0.208 -0.950 -1.495
C -1.165 -1.541 -1.311
O -1.910 -1.321 -0.392
O -1.498 -2.339 -2.340
H 0.626 2.327 2.487
H -1.123 2.008 2.212
H -0.387 3.528 1.638
H 1.114 0.129 1.710
H -0.548 -0.326 1.205
H 2.002 -0.435 -0.469
H 0.761 -1.544 -2.217
H 0.070 0.046 -1.930
H -2.397 -2.648 -2.167

19
C[S@@](=O)C[C@@H](Br)CC(=O)O conformer 4, 0.093 eV
C 0.286 2.599 -0.351
S 1.531 1.476 -0.997
O 2.276 0.954 0.176
C 0.413 0.175 -1.611
C -0.531 -0.433 -0.596
Br -1.799 -1.574 -1.570
C 0.163 -1.258 0.468
C -0.759 -1.567 1.614
O -1.682 -0.878 1.963
O -0.406 -2.697 2.250
H 0.820 3.489 -0.031
H -0.425 2.853 -1.136
H -0.211 2.144 0.503
H 1.077 -0.583 -2.027
H -0.135 0.635 -2.434
H -1.171 0.311 -0.134
H 0.998 -0.673 0.866
H 0.573 -2.177 0.054
H -1.017 -2.795 2.992

### O=C(O)[C@@H]1C[C@@H]1/C=C/[SiH3]

conformer	shape	relative energy (eV)
1	O1-C2-O3-H10 0°; O1-C2-C4-C5 18°; C5-C6-C7-C8 149°	0.000
2	O1-C2-O3-H10 0°; O1-C2-C4-C5 9°; C5-C6-C7-C8 5°	0.084
3	O1-C2-O3-H10 -2°; O1-C2-C4-C5 -168°; C5-C6-C7-C8 20°	0.143
4	O1-C2-O3-H10 -3°; O1-C2-C4-C5 -170°; C5-C6-C7-C8 -120°	0.184

19
O=C(O)[C@@H]1C[C@@H]1/C=C/[SiH3] conformer 1, 0.000 eV
O 2.109 0.629 -1.138
C 2.018 -0.558 -0.947
O 3.046 -1.299 -0.487
C 0.813 -1.383 -1.168
C -0.269 -0.832 -2.047
C -0.520 -0.914 -0.575
C -0.609 0.309 0.242
C -1.376 0.413 1.338
Si -1.480 1.972 2.330
H 3.783 -0.688 -0.365
H 0.981 -2.448 -1.152
H -0.783 -1.524 -2.695
H -0.080 0.153 -2.448
H -1.144 -1.731 -0.237
H -0.016 1.153 -0.093
H -1.950 -0.460 1.638
H -0.618 2.991 1.699
H -2.869 2.471 2.386
H -1.034 1.745 3.720

19
O=C(O)[C@@H]1C[C@@H]1/C=C/[SiH3] conformer 2, 0.084 eV
O -0.266 0.497 -2.028
C 0.785 -0.070 -1.872
O 1.939 0.376 -2.415
C 1.001 -1.299 -1.081
C -0.212 -2.018 -0.570
C 0.624 -1.275 0.411
C 0.199 -0.025 1.081
C -1.002 0.561 0.988
Si -1.387 2.159 1.840
H 1.712 1.176 -2.903
H 1.889 -1.856 -1.335
H -1.155 -1.578 -0.857
H -0.179 -3.096 -0.550
H 1.303 -1.878 0.999
H 0.968 0.441 1.691
H -1.758 0.089 0.369
H -1.705 3.218 0.861
H -0.208 2.565 2.632
H -2.549 2.013 2.739

19
O=C(O)[C@@H]1C[C@@H]1/C=C/[SiH3] conformer 3, 0.143 eV
O 3.265 -0.470 -0.019
C 2.110 -0.814 0.019
O 1.414 -1.124 -1.095
C 1.328 -0.939 1.267
C -0.019 -1.613 1.292
C 0.038 -0.137 1.465
C -0.457 0.822 0.449
C -1.320 0.545 -0.537
Si -1.866 1.821 -1.762
H 2.019 -0.970 -1.832
H 1.964 -1.014 2.134
H -0.249 -2.222 2.152
H -0.372 -1.989 0.344
H -0.049 0.226 2.481
H -0.075 1.834 0.553
H -1.690 -0.473 -0.616
H -3.332 1.994 -1.725
H -1.212 3.103 -1.433
H -1.496 1.422 -3.135

19
O=C(O)[C@@H]1C[C@@H]1/C=C/[SiH3] conformer 4, 0.184 eV
O 2.383 -0.262 -1.670
C 1.364 -0.777 -1.282
O 0.225 -0.753 -2.005
C 1.238 -1.492 0.008
C 0.008 -2.307 0.324
C 0.244 -1.029 1.059
C -0.629 0.161 0.877
C -0.215 1.355 0.433
Si -1.362 2.798 0.253
H 0.424 -0.230 -2.791
H 2.194 -1.828 0.376
H -0.762 -2.304 -0.432
H 0.151 -3.238 0.849
H 0.615 -1.147 2.070
H -1.667 0.026 1.168
H 0.832 1.457 0.156
H -0.889 3.955 1.038
H -2.700 2.396 0.728
H -1.452 3.219 -1.161

### O=C(O)[C@@H]1C[C@@H]1/C=C\[SiH3]

conformer	shape	relative energy (eV)
1	O1-C2-O3-H10 0°; O1-C2-C4-C5 18°; C5-C6-C7-C8 151°	0.000
2	O1-C2-O3-H10 -1°; O1-C2-C4-C5 -160°; C5-C6-C7-C8 153°	0.073
3	O1-C2-O3-H10 0°; O1-C2-C4-C5 25°; C5-C6-C7-C8 59°	0.098
4	O1-C2-O3-H10 -1°; O1-C2-C4-C5 -157°; C5-C6-C7-C8 51°	0.144
5	O1-C2-O3-H10 177°; O1-C2-C4-C5 12°; C5-C6-C7-C8 149°	0.220

19
O=C(O)[C@@H]1C[C@@H]1/C=C\[SiH3] conformer 1, 0.000 eV
O 1.767 0.371 -2.206
C 1.212 -0.671 -1.962
O 1.825 -1.865 -2.091
C -0.179 -0.828 -1.492
C -1.123 0.323 -1.675
C -0.655 0.000 -0.291
C 0.267 0.911 0.410
C 0.337 1.070 1.742
Si -0.652 0.214 3.060
H 2.722 -1.675 -2.393
H -0.565 -1.833 -1.546
H -2.143 0.092 -1.939
H -0.697 1.202 -2.135
H -1.352 -0.537 0.335
H 0.927 1.484 -0.231
H 1.073 1.789 2.091
H -1.899 -0.368 2.527
H -1.000 1.188 4.113
H 0.134 -0.871 3.682

19
O=C(O)[C@@H]1C[C@@H]1/C=C\[SiH3] conformer 2, 0.073 eV
O -2.910 -1.178 1.360
C -2.302 -0.840 0.377
O -2.147 -1.661 -0.687
C -1.677 0.487 0.206
C -1.318 1.026 -1.150
C -0.211 0.653 -0.212
C 0.653 -0.506 -0.497
C 1.923 -0.649 -0.084
Si 2.948 0.497 0.955
H -2.587 -2.486 -0.444
H -2.014 1.182 0.958
H -1.506 2.073 -1.331
H -1.489 0.365 -1.986
H 0.268 1.473 0.301
H 0.202 -1.286 -1.098
H 2.417 -1.565 -0.396
H 4.258 0.701 0.305
H 2.304 1.812 1.140
H 3.187 -0.098 2.285

19
O=C(O)[C@@H]1C[C@@H]1/C=C\[SiH3] conformer 3, 0.098 eV
O -1.027 1.155 1.906
C 0.170 1.148 2.046
O 0.765 1.425 3.226
C 1.162 0.833 0.999
C 0.748 1.055 -0.436
C 0.876 -0.340 0.074
C -0.318 -1.208 0.268
C -1.169 -1.529 -0.715
Si -1.027 -0.948 -2.477
H 0.049 1.613 3.846
H 2.190 1.001 1.274
H 1.498 1.436 -1.112
H -0.255 1.433 -0.568
H 1.775 -0.869 -0.218
H -0.464 -1.617 1.262
H -1.988 -2.193 -0.459
H -1.576 0.412 -2.653
H -1.790 -1.870 -3.343
H 0.381 -0.939 -2.920

19
O=C(O)[C@@H]1C[C@@H]1/C=C\[SiH3] conformer 4, 0.144 eV
O -0.610 -1.506 -3.254
C -0.315 -1.226 -2.119
O -0.811 -1.899 -1.059
C 0.605 -0.133 -1.747
C 1.337 -0.149 -0.425
C 0.257 0.856 -0.644
C -1.040 0.804 0.083
C -1.163 0.690 1.412
Si 0.235 0.570 2.634
H -1.404 -2.567 -1.426
H 1.115 0.273 -2.606
H 1.111 -0.980 0.225
H 2.364 0.182 -0.427
H 0.588 1.860 -0.882
H -1.930 0.908 -0.530
H -2.174 0.693 1.807
H 0.710 -0.821 2.783
H -0.255 1.032 3.947
H 1.378 1.412 2.229